Distorted molecules, computed positions (Å) and forces (meV/Å, ±9). Atoms in the order of the SMILES, hydrogens last

N=C(Cc1ccc([N+](=O)[O-])cc1)C(N)=O

Energy above the relaxed shape: 542 meV

atom x y z Fx Fy Fz
N1 0.082 1.747 -1.343 8649 4519 -2411
C2 1.289 1.412 -0.929 -3053 -181 -240
C3 1.545 0.252 0.004 189 3 -35
C4 0.295 -0.472 0.405 19 8 -3
C5 -0.425 -0.072 1.531 30 -1 0
C6 -1.596 -0.720 1.898 -27 -3 12
C7 -2.039 -1.772 1.113 -24 -7 5
N8 -3.275 -2.468 1.494 -30 -25 -12
O9 -3.854 -2.084 2.499 15 -1 -13
O10 -3.649 -3.389 0.782 19 32 21
C11 -1.357 -2.192 -0.017 13 -9 -16
C12 -0.187 -1.531 -0.366 23 -6 21
C13 2.542 2.159 -1.351 -363 204 -208
N14 2.313 3.197 -2.176 1 -71 51
O15 3.637 1.810 -0.950 -148 -39 12
H16 -0.599 1.245 -1.040 -5272 -4412 2759
H17 2.250 -0.419 -0.490 8 -21 36
H18 2.074 0.639 0.875 28 -22 46
H19 -0.060 0.750 2.132 4 4 6
H20 -2.161 -0.428 2.769 9 -3 -11
H21 -1.738 -3.019 -0.596 -3 8 3
H22 0.364 -1.848 -1.241 -8 -1 1
H23 1.369 3.399 -2.453 -50 11 -16
H24 3.089 3.738 -2.507 -27 14 -11

C=C/C=C(\Br)C(=O)C(=C)C

Energy above the relaxed shape: 129 meV

atom x y z Fx Fy Fz
C1 -2.636 -1.211 2.884 -601 44 1242
C2 -2.027 -1.394 1.731 476 197 -1119
C3 -1.256 -0.347 1.080 -426 -1090 -328
C4 -0.645 -0.417 -0.110 496 -219 188
Br5 -0.643 -1.960 -1.180 -144 -257 -89
C6 0.115 0.761 -0.627 -67 -428 -104
O7 -0.410 1.836 -0.489 -206 1101 15
C8 1.463 0.643 -1.249 -464 -366 502
C9 2.263 -0.356 -0.874 174 -79 202
C10 1.847 1.759 -2.138 837 -73 -1809
H11 -3.213 -1.988 3.353 -96 -232 -67
H12 -2.600 -0.293 3.444 187 324 -50
H13 -2.145 -2.328 1.217 109 -299 -161
H14 -1.211 0.577 1.588 186 986 427
H15 1.975 -1.122 -0.162 -156 141 -191
H16 3.274 -0.398 -1.229 329 -21 -143
H17 1.764 2.719 -1.661 -55 311 311
H18 1.213 1.805 -3.048 81 -74 612
H19 2.881 1.638 -2.540 -661 33 565

FC(F)(F)c1ccc([C@H]2CC[C@H](Cl)C2)cc1

Energy above the relaxed shape: 4388 meV

atom x y z Fx Fy Fz
F1 -2.219 0.074 -4.742 -472 766 1866
C2 -2.638 0.685 -3.536 141 -888 -2310
F3 -2.762 1.984 -3.858 -280 -502 482
F4 -3.881 0.168 -3.323 1355 775 349
C5 -1.604 0.468 -2.445 1678 -1757 -3983
C6 -1.928 0.563 -1.145 -1852 2152 1623
C7 -0.969 0.463 -0.170 -2920 -144 1934
C8 0.272 0.002 -0.401 2761 -886 -312
C9 1.237 -0.299 0.724 -198 -912 -2333
C10 1.431 0.821 1.609 -4549 5520 -99
C11 1.143 0.379 2.909 -1363 -2045 9811
C12 1.490 -1.080 2.989 -1830 -1091 -3346
Cl13 3.205 -1.427 2.939 695 65 -194
C14 0.759 -1.481 1.651 7098 -378 -2198
C15 0.710 -0.218 -1.686 -12474 4144 -1542
C16 -0.302 0.019 -2.858 720 438 7008
H17 -2.942 0.970 -0.880 1067 -757 -206
H18 -1.364 0.575 0.855 608 83 -425
H19 2.233 -0.397 0.217 -818 -1074 578
H20 2.328 1.307 1.634 2459 1130 -670
H21 0.565 1.694 1.484 2356 -1751 -397
H22 0.081 0.408 3.462 1383 121 -2262
H23 1.651 0.676 3.893 224 1232 -1799
H24 1.104 -1.704 3.727 -677 -351 1809
H25 1.249 -2.336 1.104 -965 108 1084
H26 -0.236 -1.569 1.710 -3654 -188 436
H27 1.529 -0.538 -1.919 9153 -3526 -2335
H28 0.032 -0.253 -3.780 352 -284 -2569

Nc1ccc(OC(=O)CC(=O)O)cc1

Energy above the relaxed shape: 5446 meV

atom x y z Fx Fy Fz
N1 -4.019 1.816 0.129 -9057 5835 -3097
C2 -3.060 1.099 -0.083 7759 -7908 9446
C3 -2.480 0.324 1.167 2816 -390 -3455
C4 -1.158 -0.373 1.065 -7642 1713 6620
C5 -0.577 -0.406 -0.060 4939 -1158 -3636
O6 0.665 -1.164 0.003 -2861 -460 -1395
C7 1.788 -0.528 -0.013 -618 1628 783
O8 1.911 0.667 0.100 85 729 -232
C9 2.830 -1.488 0.002 4760 -3379 -2922
C10 4.347 -1.020 0.037 -4623 7117 -269
O11 5.300 -1.605 -0.032 5611 -6566 -391
O12 4.574 0.367 0.073 -5300 -514 914
C13 -1.021 0.242 -1.134 266 1927 -4064
C14 -2.220 1.067 -1.027 4425 -767 -10357
H15 -4.444 1.907 -0.866 -261 785 2578
H16 -4.654 1.556 0.841 -710 -93 394
H17 -2.989 0.336 2.083 -692 52 1091
H18 -0.752 -0.931 1.898 -232 244 202
H19 2.797 -2.100 0.893 -572 -603 -128
H20 2.805 -2.183 -1.054 -176 1659 3209
H21 3.548 0.643 0.233 3033 673 -660
H22 -0.344 0.224 -2.133 -2019 193 2458
H23 -2.583 1.505 -2.130 1071 -716 2910

C=CC/C=C\C(=O)Cc1ccccc1

Energy above the relaxed shape: 5657 meV

atom x y z Fx Fy Fz
C1 -4.837 -0.783 1.574 -7981 -422 3425
C2 -3.699 -0.942 1.168 10289 -4787 -3440
C3 -2.851 -0.006 0.160 -3728 798 3543
C4 -1.748 0.486 1.017 1980 2180 495
C5 -0.409 0.035 1.070 -4797 378 -1417
C6 -0.039 -1.154 0.304 -1325 -5433 -890
O7 -0.857 -2.127 -0.152 3171 5065 1925
C8 1.458 -1.482 0.292 1211 3595 -700
C9 2.247 -0.256 -0.453 -2147 -1424 892
C10 3.142 0.612 0.134 -4547 -9506 7860
C11 3.726 1.526 -0.441 5447 9535 -2067
C12 3.256 1.930 -1.593 -1116 531 -9081
C13 2.331 1.064 -2.427 3241 5276 -563
C14 1.850 0.045 -1.745 -3458 -4333 -2647
H15 -5.463 -0.018 1.284 -851 2189 -688
H16 -5.457 -1.462 2.184 1013 -95 -184
H17 -3.102 -2.134 1.406 -1551 4018 -607
H18 -3.627 0.808 -0.148 1719 -1111 501
H19 -2.582 -0.596 -0.633 887 -1283 -1877
H20 -2.017 1.478 1.611 749 -2267 -1129
H21 0.222 0.735 1.547 1211 -132 490
H22 1.800 -2.328 -0.234 -519 -1254 -627
H23 1.829 -1.563 1.314 -110 175 103
H24 3.269 0.403 1.206 462 69 -344
H25 4.397 2.318 -0.050 -94 -1297 633
H26 3.791 2.728 -2.219 -956 -874 1311
H27 2.147 1.323 -3.556 141 -554 2592
H28 1.102 -0.606 -2.456 1658 964 2491

C[S@](=O)CC[C@@H](Cl)[C@@H]1CO1

Energy above the relaxed shape: 10062 meV

atom x y z Fx Fy Fz
C1 1.976 0.859 2.299 -62 6399 -6252
S2 0.393 0.169 2.024 237 4135 7749
O3 0.537 -1.179 1.796 679 -7412 -2293
C4 -0.247 1.018 0.790 10252 6047 -2898
C5 -1.440 0.688 0.437 -5936 -12795 -2020
C6 -1.264 -0.621 -0.783 -4347 -6585 18850
Cl7 -2.923 -1.515 -1.013 1026 878 162
C8 -0.764 -0.427 -1.869 10402 562 -14686
C9 0.330 -1.352 -2.602 -1056 648 6236
O10 0.871 -0.167 -1.981 -2644 -339 -387
H11 2.694 0.965 1.070 -2108 -529 3396
H12 2.689 0.521 2.968 573 -925 1664
H13 1.641 2.134 2.419 1362 -3742 78
H14 -0.686 1.959 1.107 2325 1618 1188
H15 0.664 1.085 -0.103 -2714 343 1947
H16 -1.939 1.209 -0.171 -4213 4931 -3587
H17 -1.970 0.093 1.234 -249 1096 -837
H18 -0.557 -1.473 -0.157 -2099 2253 -1304
H19 -1.337 0.216 -2.398 -766 2277 -3025
H20 0.605 -2.233 -1.890 -702 1123 -1795
H21 0.420 -1.472 -3.618 38 13 -2185

CO[C@](O)(C=O)CF

Energy above the relaxed shape: 5653 meV

atom x y z Fx Fy Fz
C1 -1.996 -0.293 0.300 5492 15159 11043
O2 -0.792 0.666 -0.040 -5763 -218 293
C3 0.373 0.038 -0.200 -2222 1105 -6628
O4 0.135 -1.090 -0.952 -1552 3851 -4151
C5 0.781 -0.358 1.021 6085 -838 9563
O6 1.026 -1.405 1.663 -1682 208 -2916
C7 1.103 1.283 -0.968 -939 -13592 -7041
F8 2.316 0.778 -1.068 4096 257 -19
H9 -2.358 -0.861 -0.235 -5003 -10250 -10248
H10 -2.801 0.559 0.494 1555 -1817 -406
H11 -1.698 -0.580 1.284 -279 -1079 419
H12 0.457 -1.824 -0.584 2209 -4319 2436
H13 1.189 0.441 1.657 -731 1102 -341
H14 0.767 1.303 -2.094 -403 6 2345
H15 1.011 2.082 -0.582 -864 10428 5653

FC(F)C/C=C\C1CCC1

Energy above the relaxed shape: 278 meV

atom x y z Fx Fy Fz
F1 -0.435 0.521 4.167 423 154 -324
C2 0.152 1.104 3.062 -848 -1266 -753
F3 1.095 1.944 3.493 530 254 256
C4 0.745 -0.002 2.135 1047 2411 1111
C5 1.367 0.657 0.900 -320 -951 2224
C6 0.921 0.434 -0.317 1745 1429 -1252
C7 -0.175 -0.362 -0.806 -900 -636 -574
C8 0.080 -1.354 -1.969 470 -779 -212
C9 -1.296 -0.953 -2.561 -396 -1337 104
C10 -1.203 0.325 -1.751 -1321 348 1300
H11 -0.636 1.683 2.576 115 21 -38
H12 1.505 -0.481 2.770 -203 -136 -396
H13 -0.045 -0.662 1.903 -684 -805 -245
H14 2.232 1.284 1.100 -201 -45 -223
H15 1.519 0.968 -1.077 -508 -330 -8
H16 -0.693 -0.885 -0.007 -175 -3 53
H17 0.304 -2.418 -1.728 -363 708 -53
H18 0.911 -1.006 -2.595 -241 96 67
H19 -1.393 -0.901 -3.641 64 145 -57
H20 -2.104 -1.627 -2.190 615 512 -171
H21 -2.133 0.709 -1.252 811 -280 -566
H22 -0.752 1.117 -2.315 340 490 -243